Distorted molecules, computed positions (bohr) and forces (hartree/bohr, ±0.00018). Atoms in the order of the SMILES, hydrogens last

# C=CC[C@H](C)CO

Energy above the relaxed shape: 0.0121 hartree

Positions:
C1 -4.416 -2.325 0.958
C2 -2.614 -0.972 1.879
C3 -1.325 1.145 0.547
C4 1.517 0.924 0.266
C5 2.612 3.307 -0.846
C6 2.181 -1.332 -1.380
O7 1.793 -3.838 -0.207
H8 -5.081 -2.028 -1.005
H9 -5.316 -3.877 1.962
H10 -2.011 -1.395 3.790
H11 -2.198 1.467 -1.240
H12 -1.728 2.981 1.687
H13 2.349 0.561 2.154
H14 2.127 4.959 0.304
H15 4.729 3.165 -1.042
H16 1.914 3.576 -2.731
H17 1.185 -1.231 -3.264
H18 4.181 -1.280 -1.832
H19 0.014 -3.841 0.030

Forces:
C1 -0.0478 -0.0343 -0.0419
C2 0.0371 0.0241 0.0270
C3 -0.0069 0.0376 0.0369
C4 0.0009 -0.0170 0.0119
C5 0.0270 0.0015 0.0041
C6 0.0050 -0.0236 -0.0129
O7 0.0077 0.0373 -0.0158
H8 0.0030 -0.0011 0.0136
H9 0.0027 0.0050 0.0005
H10 0.0038 0.0029 0.0012
H11 -0.0062 0.0004 -0.0181
H12 0.0060 -0.0282 -0.0159
H13 -0.0028 0.0024 -0.0078
H14 0.0027 -0.0032 -0.0036
H15 -0.0208 0.0028 0.0057
H16 -0.0067 0.0044 -0.0108
H17 0.0042 -0.0013 0.0189
H18 0.0032 -0.0008 0.0012
H19 -0.0123 -0.0091 0.0057

# Cl[C@H]1N[C@H]1c1cccs1

Energy above the relaxed shape: 0.0201 hartree

Positions:
Cl1 3.884 -2.138 -2.816
C2 3.350 1.102 -2.495
N3 1.003 2.068 -3.486
C4 1.404 2.101 -0.734
C5 -0.250 0.432 0.761
C6 -2.106 -1.152 -0.080
C7 -3.252 -2.547 1.910
C8 -2.239 -1.994 4.216
S9 0.116 0.215 3.983
H10 5.416 2.377 -2.822
H11 1.249 3.800 -4.261
H12 1.875 3.894 0.137
H13 -2.601 -1.297 -2.052
H14 -4.760 -3.892 1.646
H15 -2.746 -2.754 6.034

Forces:
Cl1 0.0008 0.0028 -0.0002
C2 0.0619 0.0378 -0.0111
N3 0.0031 -0.0003 -0.0012
C4 0.0021 0.0016 0.0017
C5 -0.0001 -0.0004 0.0000
C6 -0.0004 -0.0004 0.0000
C7 0.0005 0.0006 -0.0001
C8 0.0003 0.0002 0.0003
S9 -0.0002 -0.0002 0.0003
H10 -0.0674 -0.0413 0.0110
H11 -0.0005 -0.0002 0.0000
H12 -0.0001 -0.0002 -0.0001
H13 0.0000 0.0000 -0.0001
H14 -0.0003 -0.0002 -0.0002
H15 0.0001 0.0001 -0.0002